Calculated geometry of Cc1cc(S)oc1O, C5H6O2S (gas phase, Å, at the energy minimum)

Rotational constants (GHz): 3.683, 1.117, 0.866

14
C5H6O2S
C 0.201 -0.883 0.757
H -1.677 2.066 -1.240
C 0.624 0.187 -0.103
H 1.987 1.431 -1.165
O -0.746 1.833 -1.286
H 2.491 -0.253 -1.057
C 2.008 0.559 -0.515
H 2.627 0.797 0.350
H -2.738 -2.546 0.784
H 0.828 -1.600 1.258
O -1.623 0.213 0.075
S -2.294 -1.753 1.771
C -0.533 0.789 -0.470
C -1.152 -0.841 0.841